**Bond strengths, calculated (gas phase, 298.15 K, from a machine-learned potential, ±0.5 kcal/mol)**

CC(C)(C)N1CC(CO)CC1=O:

bond: radicals formed | bond dissociation enthalpy (kcal/mol)
C-C: methyl radical, [CH3] + C[C](C)N1CC(CO)CC1=O | 83.6
C-N: tert-butyl radical, C[C](C)C + O=C1CC(CO)C[N]1 | 91.4
C-C: CC(C)(C)N1C[CH]CC1=O + [CH2]O | 85.6
C-O: [CH2]C1CC(=O)N(C(C)(C)C)C1 + hydroxyl radical, [OH] | 95.3
C-H: [CH2]C(C)(C)N1CC(CO)CC1=O + hydrogen atom, [H] | 103.0
C-H: CC(C)(C)N1[CH]C(CO)CC1=O + hydrogen atom, [H] | 92.6
C-H: CC(C)(C)N1C[C](CO)CC1=O + hydrogen atom, [H] | 97.9
C-H: CC(C)(C)N1CC([CH]O)CC1=O + hydrogen atom, [H] | 95.4
O-H: CC(C)(C)N1CC(C[O])CC1=O + hydrogen atom, [H] | 104.9
C-H: CC(C)(C)N1CC(CO)[CH]C1=O + hydrogen atom, [H] | 95.7

CC(C)(C)N1CC(F)CC1=O:

C-C: methyl radical, [CH3] + C[C](C)N1CC(F)CC1=O | 84.4
C-N: tert-butyl radical, C[C](C)C + O=C1CC(F)C[N]1 | 91.9
C-F: CC(C)(C)N1C[CH]CC1=O + fluorine atom, [F] | 112.6
C-H: [CH2]C(C)(C)N1CC(F)CC1=O + hydrogen atom, [H] | 102.9
C-H: CC(C)(C)N1[CH]C(F)CC1=O + hydrogen atom, [H] | 90.8
C-H: CC(C)(C)N1C[C](F)CC1=O + hydrogen atom, [H] | 100.2
C-H: CC(C)(C)N1CC(F)[CH]C1=O + hydrogen atom, [H] | 97.5